## Bond lengths and angles (calculated, gas phase, atoms numbered as in the SMILES, hydrogens last)

### F/C=C/CN(c1ncccn1)[C@@H]1CC[C@H]1C#CC(F)F

bond: length (Å)
- F1-C2: 1.345
- C2=C3: 1.323
- C3-C4: 1.497
- C4-N5: 1.465
- N5-C6: 1.366
- C6:N7: 1.345
- N7:C8: 1.330
- C8:C9: 1.386
- C9:C10: 1.387
- C10:N11: 1.328
- N5-C12: 1.445
- C12-C13: 1.542
- C13-C14: 1.546
- C14-C15: 1.553
- C15-C16: 1.449
- C16#C17: 1.207
- C17-C18: 1.458
- C18-F19: 1.361
- C18-F20: 1.358
- N11:C6: 1.346
- C15-C12: 1.558

angle: value (degrees)
- F1-C2-C3: 121.7
- C2-C3-C4: 121.6
- C3-C4-N5: 111.7
- C4-N5-C6: 118.5
- C4-N5-C12: 116.5
- C6-N5-C12: 122.3
- N5-C6-N7: 117.7
- N5-C6-N11: 116.8
- N7-C6-N11: 125.6
- C6-N7-C8: 116.1
- N7-C8-C9: 123.2
- C8-C9-C10: 115.7
- C9-C10-N11: 123.1
- C10-N11-C6: 116.3

### F/C=C\CN(c1ncccn1)[C@@H]1CC[C@@H]1C#CC(F)F

bond: length (Å)
- F1-C2: 1.347
- C2=C3: 1.324
- C3-C4: 1.498
- C4-N5: 1.458
- N5-C6: 1.362
- C6:N7: 1.347
- N7:C8: 1.329
- C8:C9: 1.387
- C9:C10: 1.387
- C10:N11: 1.328
- N5-C12: 1.439
- C12-C13: 1.538
- C13-C14: 1.545
- C14-C15: 1.555
- C15-C16: 1.451
- C16#C17: 1.206
- C17-C18: 1.457
- C18-F19: 1.360
- C18-F20: 1.357
- N11:C6: 1.346
- C15-C12: 1.564

angle: value (degrees)
- F1-C2-C3: 121.9
- C2-C3-C4: 125.0
- C3-C4-N5: 111.8
- C4-N5-C6: 119.8
- C4-N5-C12: 121.1
- C6-N5-C12: 119.1
- N5-C6-N7: 116.9
- N5-C6-N11: 117.2
- N7-C6-N11: 125.9
- C6-N7-C8: 115.9
- N7-C8-C9: 123.2
- C8-C9-C10: 115.8
- C9-C10-N11: 123.2
- C10-N11-C6: 116.0

### C1CS[C@@H]2C[C@@H]3CNC[C@@H]3C[C@H]2C1

bond: length (Å)
- C1-C2: 1.520
- C2-S3: 1.805
- S3-C4: 1.812
- C4-C5: 1.523
- C5-C6: 1.527
- C6-C7: 1.523
- C7-N8: 1.470
- N8-C9: 1.474
- C9-C10: 1.535
- C10-C11: 1.523
- C11-C12: 1.530
- C12-C13: 1.527
- C13-C1: 1.524
- C12-C4: 1.527
- C10-C6: 1.534

angle: value (degrees)
- C2-C1-C13: 111.8
- C1-C2-S3: 112.1
- C2-S3-C4: 98.8
- S3-C4-C5: 107.6
- S3-C4-C12: 112.3
- C5-C4-C12: 110.8
- C4-C5-C6: 111.7
- C5-C6-C7: 111.5
- C5-C6-C10: 111.6
- C7-C6-C10: 101.3
- C6-C7-N8: 103.3
- C7-N8-C9: 108.7
- N8-C9-C10: 105.7
- C9-C10-C11: 115.4

### C/C(=C/CC(=O)O)Oc1ccccc1

bond: length (Å)
- C1-C2: 1.491
- C2=C3: 1.331
- C3-C4: 1.492
- C4-C5: 1.507
- C5=O6: 1.203
- C5-O7: 1.349
- C2-O8: 1.388
- O8-C9: 1.377
- C9:C10: 1.390
- C10:C11: 1.393
- C11:C12: 1.389
- C12:C13: 1.393
- C13:C14: 1.388
- C14:C9: 1.391

angle: value (degrees)
- C1-C2-C3: 126.0
- C1-C2-O8: 114.3
- C3-C2-O8: 119.6
- C2-C3-C4: 123.7
- C3-C4-C5: 112.3
- C4-C5-O6: 126.2
- C4-C5-O7: 111.2
- O6-C5-O7: 122.6
- C2-O8-C9: 116.6
- O8-C9-C10: 122.6
- O8-C9-C14: 116.4
- C10-C9-C14: 120.9
- C9-C10-C11: 118.9
- C10-C11-C12: 120.8

### C#CN1C[C@@H](S)CC1=O

bond: length (Å)
- C1#C2: 1.204
- C2-N3: 1.346
- N3-C4: 1.461
- C4-C5: 1.530
- C5-S6: 1.803
- C5-C7: 1.525
- C7-C8: 1.518
- C8=O9: 1.203
- C8-N3: 1.392

angle: value (degrees)
- C1-C2-N3: 178.6
- C2-N3-C4: 122.7
- C2-N3-C8: 123.3
- C4-N3-C8: 113.2
- N3-C4-C5: 102.1
- C4-C5-S6: 114.3
- C4-C5-C7: 103.7
- S6-C5-C7: 116.7
- C5-C7-C8: 104.1
- C7-C8-O9: 128.2
- C7-C8-N3: 106.4
- O9-C8-N3: 125.3

### N#C[C@@](N)(C[SiH3])c1ccc(C(F)(F)F)cc1

bond: length (Å)
- N1#C2: 1.157
- C2-C3: 1.484
- C3-N4: 1.462
- C3-C5: 1.541
- C5-Si6: 1.886
- C3-C7: 1.523
- C7:C8: 1.391
- C8:C9: 1.392
- C9:C10: 1.387
- C10-C11: 1.500
- C11-F12: 1.341
- C11-F13: 1.338
- C11-F14: 1.336
- C10:C15: 1.393
- C15:C16: 1.386
- C16:C7: 1.396

angle: value (degrees)
- N1-C2-C3: 177.5
- C2-C3-N4: 110.9
- C2-C3-C5: 108.2
- C2-C3-C7: 110.0
- N4-C3-C5: 108.4
- N4-C3-C7: 109.2
- C5-C3-C7: 110.0
- C3-C5-Si6: 116.6
- C3-C7-C8: 122.0
- C3-C7-C16: 118.4
- C8-C7-C16: 119.5
- C7-C8-C9: 120.3
- C8-C9-C10: 119.7
- C9-C10-C11: 120.4